# Bond dissociation enthalpy by substituent, computed (isolated molecules, 298.15 K, machine-learned potential, ±0.5 kcal/mol)

substituent,molecule,product,bond dissociation enthalpy (kcal/mol)
vinyl,C=CN1CCC(F)C1,C=CN1[CH]C(F)CC1 + [H],86.7
tert-butyl,CC(C)(C)N1CCC(F)C1,CC(C)(C)N1[CH]C(F)CC1 + [H],86.8
aminomethyl,NCN1CCC(F)C1,NCN1[CH]C(F)CC1 + [H],87.4
phenyl,FC1CCN(c2ccccc2)C1,FC1[CH]N(c2ccccc2)CC1 + [H],87.5
isopropyl,CC(C)N1CCC(F)C1,CC(C)N1[CH]C(F)CC1 + [H],88.0
H,FC1CCNC1,FC1[CH]NCC1 + [H],88.1
ethyl,CCN1CCC(F)C1,CCN1[CH]C(F)CC1 + [H],88.2
methyl,CN1CCC(F)C1,CN1[CH]C(F)CC1 + [H],88.2
benzyl,FC1CCN(Cc2ccccc2)C1,FC1[CH]N(Cc2ccccc2)CC1 + [H],88.3
cyclopropyl,FC1CCN(C2CC2)C1,FC1[CH]N(C2CC2)CC1 + [H],88.7
methylthio,CSN1CCC(F)C1,CSN1[CH]C(F)CC1 + [H],88.9
amino,NN1CCC(F)C1,NN1[CH]C(F)CC1 + [H],89.3
ethynyl,C#CN1CCC(F)C1,C#CN1[CH]C(F)CC1 + [H],89.5
acetyl,CC(=O)N1CCC(F)C1,CC(=O)N1[CH]C(F)CC1 + [H],89.8
hydroxymethyl,OCN1CCC(F)C1,OCN1[CH]C(F)CC1 + [H],89.9
mercapto,FC1CCN(S)C1,FC1[CH]N(S)CC1 + [H],89.9
dimethylamino,CN(C)N1CCC(F)C1,CN(C)N1[CH]C(F)CC1 + [H],90.0
formyl,O=CN1CCC(F)C1,O=CN1[CH]C(F)CC1 + [H],90.4
carbamoyl,NC(=O)N1CCC(F)C1,NC(=O)N1[CH]C(F)CC1 + [H],90.5
methoxycarbonyl,COC(=O)N1CCC(F)C1,COC(=O)N1[CH]C(F)CC1 + [H],91.0
acetamido,CC(=O)NN1CCC(F)C1,CC(=O)NN1[CH]C(F)CC1 + [H],91.2
carboxy,O=C(O)N1CCC(F)C1,O=C(O)N1[CH]C(F)CC1 + [H],91.3
acetoxy,CC(=O)ON1CCC(F)C1,CC(=O)ON1[CH]C(F)CC1 + [H],91.5
cyano,N#CN1CCC(F)C1,N#CN1[CH]C(F)CC1 + [H],91.8
methylsulfonyl,CS(=O)(=O)N1CCC(F)C1,CS(=O)(=O)N1[CH]C(F)CC1 + [H],91.9
methoxy,CON1CCC(F)C1,CON1[CH]C(F)CC1 + [H],92.2
nitro,O=[N+]([O-])N1CCC(F)C1,O=[N+]([O-])N1[CH]C(F)CC1 + [H],92.2
hydroxy,ON1CCC(F)C1,ON1[CH]C(F)CC1 + [H],92.2
trifluoromethyl,FC1CCN(C(F)(F)F)C1,FC1[CH]N(C(F)(F)F)CC1 + [H],92.5

substituent,molecule,product,bond dissociation enthalpy (kcal/mol)
isopropyl,CC(C)CNC(=O)NCC#N,CC(C)CNC(=O)N[CH]C#N + [H],84.0
amino,N#CCNC(=O)NCN,N#C[CH]NC(=O)NCN + [H],84.1
methyl,CCNC(=O)NCC#N,CCNC(=O)N[CH]C#N + [H],84.1
carbamoyl,N#CCNC(=O)NCC(N)=O,N#C[CH]NC(=O)NCC(N)=O + [H],84.1
aminomethyl,N#CCNC(=O)NCCN,N#C[CH]NC(=O)NCCN + [H],84.2
cyclopropyl,N#CCNC(=O)NCC1CC1,N#C[CH]NC(=O)NCC1CC1 + [H],84.2
tert-butyl,CC(C)(C)CNC(=O)NCC#N,CC(C)(C)CNC(=O)N[CH]C#N + [H],84.3
hydroxymethyl,N#CCNC(=O)NCCO,N#C[CH]NC(=O)NCCO + [H],84.4
acetyl,CC(=O)CNC(=O)NCC#N,CC(=O)CNC(=O)N[CH]C#N + [H],84.4
H,CNC(=O)NCC#N,CNC(=O)N[CH]C#N + [H],84.4
phenyl,N#CCNC(=O)NCc1ccccc1,N#C[CH]NC(=O)NCc1ccccc1 + [H],84.4
methoxycarbonyl,COC(=O)CNC(=O)NCC#N,COC(=O)CNC(=O)N[CH]C#N + [H],84.4
acetamido,CC(=O)NCNC(=O)NCC#N,CC(=O)NCNC(=O)N[CH]C#N + [H],84.6
formyl,N#CCNC(=O)NCC=O,N#C[CH]NC(=O)NCC=O + [H],84.6
ethynyl,C#CCNC(=O)NCC#N,C#CCNC(=O)N[CH]C#N + [H],84.6
vinyl,C=CCNC(=O)NCC#N,C=CCNC(=O)N[CH]C#N + [H],84.7
acetoxy,CC(=O)OCNC(=O)NCC#N,CC(=O)OCNC(=O)N[CH]C#N + [H],84.7
methylthio,CSCNC(=O)NCC#N,CSCNC(=O)N[CH]C#N + [H],84.7
hydroxy,N#CCNC(=O)NCO,N#C[CH]NC(=O)NCO + [H],85.0
benzyl,N#CCNC(=O)NCCc1ccccc1,N#C[CH]NC(=O)NCCc1ccccc1 + [H],85.1
trifluoromethyl,N#CCNC(=O)NCC(F)(F)F,N#C[CH]NC(=O)NCC(F)(F)F + [H],85.1
bromo,N#CCNC(=O)NCBr,N#C[CH]NC(=O)NCBr + [H],85.2
fluoro,N#CCNC(=O)NCF,N#C[CH]NC(=O)NCF + [H],85.4
cyano,N#CCNC(=O)NCC#N,N#C[CH]NC(=O)NCC#N + [H],85.5
chloro,N#CCNC(=O)NCCl,N#C[CH]NC(=O)NCCl + [H],85.5
methylsulfonyl,CS(=O)(=O)CNC(=O)NCC#N,CS(=O)(=O)CNC(=O)N[CH]C#N + [H],85.6
nitro,N#CCNC(=O)NC[N+](=O)[O-],N#C[CH]NC(=O)NC[N+](=O)[O-] + [H],85.6
ethyl,CCCNC(=O)NCC#N,CCCNC(=O)N[CH]C#N + [H],85.8
methoxy,COCNC(=O)NCC#N,COCNC(=O)N[CH]C#N + [H],85.8
mercapto,N#CCNC(=O)NCS,N#C[CH]NC(=O)NCS + [H],86.5
dimethylamino,CN(C)CNC(=O)NCC#N,CN(C)CNC(=O)N[CH]C#N + [H],87.0
carboxy,N#CCNC(=O)NCC(=O)O,N#C[CH]NC(=O)NCC(=O)O + [H],87.0

substituent,molecule,product,bond dissociation enthalpy (kcal/mol)
dimethylamino,CN(C)N1CCC(C2CC2)CC1,CN(C)N1[CH]CC(C2CC2)CC1 + [H],86.3
ethyl,CCN1CCC(C2CC2)CC1,CCN1[CH]CC(C2CC2)CC1 + [H],88.9
isopropyl,CC(C)N1CCC(C2CC2)CC1,CC(C)N1[CH]CC(C2CC2)CC1 + [H],91.1
carbamoyl,NC(=O)N1CCC(C2CC2)CC1,NC(=O)N1[CH]CC(C2CC2)CC1 + [H],91.2
aminomethyl,NCN1CCC(C2CC2)CC1,NCN1[CH]CC(C2CC2)CC1 + [H],91.3
hydroxymethyl,OCN1CCC(C2CC2)CC1,OCN1[CH]CC(C2CC2)CC1 + [H],91.5
vinyl,C=CN1CCC(C2CC2)CC1,C=CN1[CH]CC(C2CC2)CC1 + [H],91.8
phenyl,c1ccc(N2CCC(C3CC3)CC2)cc1,[CH]1CC(C2CC2)CCN1c1ccccc1 + [H],91.8
H,C1CC(C2CC2)CCN1,[CH]1CC(C2CC2)CCN1 + [H],91.8
mercapto,SN1CCC(C2CC2)CC1,SN1[CH]CC(C2CC2)CC1 + [H],91.9
benzyl,c1ccc(CN2CCC(C3CC3)CC2)cc1,[CH]1CC(C2CC2)CCN1Cc1ccccc1 + [H],92.2
tert-butyl,CC(C)(C)N1CCC(C2CC2)CC1,CC(C)(C)N1[CH]CC(C2CC2)CC1 + [H],92.3
cyclopropyl,C1CC1C1CCN(C2CC2)CC1,[CH]1CC(C2CC2)CCN1C1CC1 + [H],92.5
nitro,O=[N+]([O-])N1CCC(C2CC2)CC1,O=[N+]([O-])N1[CH]CC(C2CC2)CC1 + [H],92.8
ethynyl,C#CN1CCC(C2CC2)CC1,C#CN1[CH]CC(C2CC2)CC1 + [H],93.4
formyl,O=CN1CCC(C2CC2)CC1,O=CN1[CH]CC(C2CC2)CC1 + [H],93.6
carboxy,O=C(O)N1CCC(C2CC2)CC1,O=C(O)N1[CH]CC(C2CC2)CC1 + [H],93.6
methoxycarbonyl,COC(=O)N1CCC(C2CC2)CC1,COC(=O)N1[CH]CC(C2CC2)CC1 + [H],93.7
acetamido,CC(=O)NN1CCC(C2CC2)CC1,CC(=O)NN1[CH]CC(C2CC2)CC1 + [H],93.8
methylthio,CSN1CCC(C2CC2)CC1,CSN1[CH]CC(C2CC2)CC1 + [H],94.1
amino,NN1CCC(C2CC2)CC1,NN1[CH]CC(C2CC2)CC1 + [H],94.2
acetoxy,CC(=O)ON1CCC(C2CC2)CC1,CC(=O)ON1[CH]CC(C2CC2)CC1 + [H],94.6
methylsulfonyl,CS(=O)(=O)N1CCC(C2CC2)CC1,CS(=O)(=O)N1[CH]CC(C2CC2)CC1 + [H],94.6
cyano,N#CN1CCC(C2CC2)CC1,N#CN1[CH]CC(C2CC2)CC1 + [H],94.7
trifluoromethyl,FC(F)(F)N1CCC(C2CC2)CC1,FC(F)(F)N1[CH]CC(C2CC2)CC1 + [H],94.8
acetyl,CC(=O)N1CCC(C2CC2)CC1,CC(=O)N1[CH]CC(C2CC2)CC1 + [H],95.0
methoxy,CON1CCC(C2CC2)CC1,CON1[CH]CC(C2CC2)CC1 + [H],95.1
hydroxy,ON1CCC(C2CC2)CC1,ON1[CH]CC(C2CC2)CC1 + [H],95.2